Relaxed molecules, calculated positions (Å). Atoms in the order of the SMILES, hydrogens last

**C[S@@](=O)C=C=CB(O)O**

16
C[S@@](=O)C=C=CB(O)O
C -1.729 -0.447 1.797
S -0.313 0.612 2.074
O 0.881 -0.260 1.875
C -0.442 1.621 0.593
C -0.395 0.974 -0.542
C -0.173 0.148 -1.529
B 1.299 -0.405 -1.700
O 2.122 -0.593 -0.650
O 1.706 -0.709 -2.964
H -1.616 -0.928 0.827
H -1.720 -1.188 2.593
H -2.636 0.152 1.838
H -0.326 2.687 0.715
H -0.978 -0.147 -2.190
H 1.721 -0.454 0.226
H 2.597 -1.064 -2.961

**C=C(C)[C@@H]1CCC=C[C@H]1C**

26
C=C(C)[C@@H]1CCC=C[C@H]1C
C -2.711 0.464 0.262
C -1.602 0.243 -0.448
C -1.670 -0.076 -1.914
C -0.241 0.322 0.195
C 0.614 1.445 -0.401
C 1.858 1.672 0.449
C 2.531 0.373 0.782
C 1.945 -0.814 0.614
C 0.532 -1.002 0.127
C -0.163 -2.101 0.925
H -2.664 0.691 1.319
H -3.690 0.424 -0.197
H -1.083 0.633 -2.500
H -1.268 -1.069 -2.121
H -2.697 -0.045 -2.269
H -0.393 0.551 1.256
H 0.917 1.168 -1.413
H 0.028 2.362 -0.475
H 1.588 2.192 1.374
H 2.559 2.326 -0.072
H 3.541 0.415 1.172
H 2.497 -1.717 0.855
H 0.578 -1.323 -0.920
H 0.390 -3.038 0.858
H -1.176 -2.271 0.562
H -0.225 -1.821 1.978

**N#C[C@H]1CC[C@@H](c2ccccc2)CC1**

C6 [C@@H]: H20, C7, C13 clockwise seen from C5

29
N#C[C@H]1CC[C@@H](c2ccccc2)CC1
N 0.328 -3.526 -1.979
C -0.344 -3.211 -1.093
C -1.182 -2.774 0.031
C -0.300 -2.354 1.215
C 0.510 -1.105 0.890
C -0.391 0.056 0.458
C 0.405 1.298 0.150
C 1.348 1.311 -0.881
C 2.079 2.458 -1.162
C 1.878 3.616 -0.416
C 0.943 3.617 0.610
C 0.214 2.465 0.888
C -1.269 -0.365 -0.725
C -2.084 -1.612 -0.402
H -1.797 -3.629 0.319
H 0.357 -3.174 1.501
H -0.962 -2.155 2.061
H 1.219 -1.332 0.089
H 1.100 -0.808 1.758
H -1.056 0.289 1.297
H 1.516 0.418 -1.470
H 2.805 2.449 -1.962
H 2.448 4.509 -0.635
H 0.779 4.511 1.196
H -0.514 2.470 1.690
H -0.636 -0.562 -1.595
H -1.934 0.455 -0.999
H -2.690 -1.907 -1.259
H -2.768 -1.402 0.425

**C=CC/C=C(/O)Cc1ccc(F)cc1**

C4=C5 E: C3 and O6 on opposite sides

27
C=CC/C=C(/O)Cc1ccc(F)cc1
C 1.751 -2.372 -0.257
C 0.613 -3.063 -0.241
C -0.681 -2.627 -0.879
C -0.563 -1.439 -1.783
C -0.959 -0.192 -1.512
O -0.803 0.845 -2.394
C -1.593 0.305 -0.250
C -0.650 1.181 0.540
C 0.278 0.609 1.408
C 1.173 1.397 2.123
C 1.123 2.768 1.952
F 1.982 3.540 2.641
C 0.220 3.373 1.098
C -0.666 2.566 0.392
H 2.639 -2.752 0.227
H 1.818 -1.412 -0.750
H 0.582 -4.020 0.270
H -1.077 -3.471 -1.450
H -1.415 -2.445 -0.091
H -0.083 -1.617 -2.741
H -0.346 0.521 -3.175
H -2.481 0.877 -0.521
H -1.912 -0.537 0.361
H 0.314 -0.468 1.521
H 1.894 0.966 2.801
H 0.217 4.448 0.993
H -1.375 3.020 -0.286

**CC(=O)NCC(=O)C[C@@H](O)[N+](=O)[O-]**

C9 [C@@H]: H22, O10, N11 clockwise seen from C8

23
CC(=O)NCC(=O)C[C@@H](O)[N+](=O)[O-]
C -2.102 1.076 2.480
C -1.387 0.220 1.476
O -1.739 0.169 0.304
N -0.345 -0.521 1.931
C 0.469 -1.209 0.968
C 1.281 -0.245 0.107
O 1.575 0.856 0.506
C 1.670 -0.729 -1.271
C 0.619 -0.330 -2.315
O -0.656 -0.741 -2.063
N 0.694 1.195 -2.464
O 1.686 1.624 -3.032
O -0.210 1.853 -1.993
H -1.687 0.988 3.481
H -3.150 0.786 2.496
H -2.043 2.110 2.149
H 0.054 -0.275 2.818
H -0.162 -1.823 0.328
H 1.166 -1.873 1.482
H 1.734 -1.817 -1.291
H 2.628 -0.295 -1.549
H 0.921 -0.698 -3.292
H -1.016 -0.319 -1.257

**CC(=O)OCN(C)/C=C/CCl**

C8=C9 E: N6 and C10 on opposite sides

23
CC(=O)OCN(C)/C=C/CCl
C 1.686 -0.059 2.894
C 1.770 -0.011 1.399
O 2.174 -0.900 0.696
O 1.316 1.173 0.930
C 1.245 1.303 -0.513
N -0.034 0.982 -1.034
C -1.119 1.877 -0.692
C -0.334 -0.363 -1.182
C -1.561 -0.904 -1.196
C -1.748 -2.354 -1.427
Cl -2.433 -3.169 0.036
H 2.068 0.864 3.324
H 2.241 -0.914 3.261
H 0.640 -0.154 3.181
H 1.999 0.658 -0.955
H 1.466 2.350 -0.696
H -1.883 1.835 -1.465
H -0.735 2.892 -0.636
H -1.578 1.619 0.267
H 0.538 -0.992 -1.306
H -2.448 -0.309 -1.030
H -0.808 -2.853 -1.640
H -2.459 -2.567 -2.218